Calculated bond lengths and angles (isolated molecules, atoms numbered as in the SMILES, hydrogens last)

CC[C@@H]1[C@@H]2N[C@H](C)S[C@@H]2C[C@H]1C(C)=O

bond,length (Å)
C1-C2,1.522
C2-C3,1.521
C3-C4,1.533
C4-N5,1.460
N5-C6,1.439
C6-C7,1.510
C6-S8,1.847
S8-C9,1.813
C9-C10,1.540
C10-C11,1.540
C11-C12,1.513
C12-C13,1.506
C12=O14,1.212
C11-C3,1.528
C9-C4,1.570
C1-H15,1.091
C1-H16,1.089
C1-H17,1.089
C2-H18,1.093
C2-H19,1.091
C3-H20,1.094
C4-H21,1.090
N5-H22,1.015
C6-H23,1.091
C7-H24,1.088
C7-H25,1.090
C7-H26,1.089
C9-H27,1.088
C10-H28,1.088
C10-H29,1.092
C11-H30,1.096
C13-H31,1.091
C13-H32,1.090
C13-H33,1.085

angle,value (degrees)
C1-C2-C3,112.6
C2-C3-C4,115.8
C2-C3-C11,115.1
C4-C3-C11,103.2
C3-C4-N5,112.6
C3-C4-C9,104.4
N5-C4-C9,110.2
C4-N5-C6,108.4
N5-C6-C7,112.9
N5-C6-S8,105.8
C7-C6-S8,111.3
C6-S8-C9,91.3
S8-C9-C10,113.2
S8-C9-C4,106.5

CC[C@@H]1[C@H]2N[C@@H](C)S[C@@H]2C[C@@H]1C(C)=O

bond,length (Å)
C1-C2,1.524
C2-C3,1.524
C3-C4,1.521
C4-N5,1.450
N5-C6,1.450
C6-C7,1.509
C6-S8,1.897
S8-C9,1.801
C9-C10,1.516
C10-C11,1.561
C11-C12,1.521
C12-C13,1.505
C12=O14,1.212
C11-C3,1.580
C9-C4,1.523
C1-H15,1.088
C1-H16,1.091
C1-H17,1.089
C2-H18,1.092
C2-H19,1.093
C3-H20,1.096
C4-H21,1.096
N5-H22,1.017
C6-H23,1.088
C7-H24,1.090
C7-H25,1.088
C7-H26,1.090
C9-H27,1.094
C10-H28,1.087
C10-H29,1.089
C11-H30,1.090
C13-H31,1.085
C13-H32,1.091
C13-H33,1.090

angle,value (degrees)
C1-C2-C3,112.5
C2-C3-C4,116.0
C2-C3-C11,116.0
C4-C3-C11,100.6
C3-C4-N5,123.2
C3-C4-C9,102.3
N5-C4-C9,108.2
C4-N5-C6,105.1
N5-C6-C7,112.8
N5-C6-S8,108.2
C7-C6-S8,111.4
C6-S8-C9,90.4
S8-C9-C10,124.0
S8-C9-C4,103.9

CS[C@@H]1[C@@H](C)CC[C@@]2(B(O)O)CCC[C@@H]12

bond,length (Å)
C1-S2,1.801
S2-C3,1.824
C3-C4,1.533
C4-C5,1.522
C4-C6,1.528
C6-C7,1.521
C7-C8,1.535
C8-B9,1.588
B9-O10,1.367
B9-O11,1.364
C8-C12,1.540
C12-C13,1.545
C13-C14,1.544
C14-C15,1.531
C15-C3,1.536
C15-C8,1.552
C1-H16,1.088
C1-H17,1.087
C1-H18,1.088
C3-H19,1.097
C4-H20,1.096
C5-H21,1.092
C5-H22,1.088
C5-H23,1.090
C6-H24,1.092
C6-H25,1.094
C7-H26,1.093
C7-H27,1.094
O10-H28,0.957
O11-H29,0.960
C12-H30,1.094
C12-H31,1.090
C13-H32,1.090
C13-H33,1.089
C14-H34,1.088
C14-H35,1.092
C15-H36,1.092

angle,value (degrees)
C1-S2-C3,101.5
S2-C3-C4,113.3
S2-C3-C15,111.0
C4-C3-C15,112.6
C3-C4-C5,112.9
C3-C4-C6,109.4
C5-C4-C6,110.2
C4-C6-C7,112.0
C6-C7-C8,112.9
C7-C8-B9,108.6
C7-C8-C12,113.7
C7-C8-C15,112.7
B9-C8-C12,112.1
B9-C8-C15,107.4